# Calculated conformers of N[C@H]1CC[C@H]1C/C=N\O (gas phase, atoms numbered as in the SMILES, hydrogens last, machine-learned potential, ±0.1 kcal/mol)

conformer: shape | relative energy (kcal/mol)
1: H10-N1-C2-C3 179°; C4-C5-C6-C7 176°; C5-C6-C7-N8 -122°; C7-N8-O9-H21 -179° | 0.00
2: H10-N1-C2-C3 -169°; C4-C5-C6-C7 -178°; C5-C6-C7-N8 -107°; C7-N8-O9-H21 -177°; hydrogen bond N1-H···O9 2.21 Å | 0.19
3: H10-N1-C2-C3 -48°; C4-C5-C6-C7 177°; C5-C6-C7-N8 -123°; C7-N8-O9-H21 180° | 1.05
4: H10-N1-C2-C3 -42°; C4-C5-C6-C7 -179°; C5-C6-C7-N8 -109°; C7-N8-O9-H21 -178°; hydrogen bond N1-H···O9 2.25 Å | 1.09
5: H10-N1-C2-C3 180°; C4-C5-C6-C7 -75°; C5-C6-C7-N8 -87°; C7-N8-O9-H21 -178° | 1.30